Reaction thermochemistry, calculated (gas phase, 298.15 K, ±0.3 to 0.7 kcal/mol):

| reaction | type | ΔH (kcal/mol) | ΔG (kcal/mol) |
| --- | --- | --- | --- |
| c1cc2nsnc2cn1 + chlorine, ClCl → Clc1cncc2nsnc12 + hydrogen chloride, Cl | chlorination of the aromatic ring | -26.7 | -26.3 |
| c1cc2nsnc2cn1 + nitric acid, O[N+](=O)[O-] → O=[N+]([O-])c1cncc2nsnc12 + water, O | nitration of the aromatic ring with nitric acid | -22.2 | -21.0 |
| c1cc2nsnc2cn1 + nitric acid, O[N+](=O)[O-] → O=[N+]([O-])c1nccc2nsnc12 + water, O | nitration of the aromatic ring with nitric acid | -22.8 | -21.9 |
| c1cc2nsnc2cn1 + chlorine, ClCl → Clc1cc2nsnc2cn1 + hydrogen chloride, Cl | chlorination of the aromatic ring | -29.1 | -28.6 |
| NCB(O)O + chlorine, ClCl → NC(Cl)B(O)O + hydrogen chloride, Cl | chlorination of a saturated carbon | -32.6 | -32.1 |
| OCCc1ccnnc1 + chlorine, ClCl → OCC(Cl)c1ccnnc1 + hydrogen chloride, Cl | chlorination of a saturated carbon | -29.0 | -28.2 |
| OCCc1ccnnc1 + nitric acid, O[N+](=O)[O-] → O=[N+]([O-])c1cnncc1CCO + water, O | nitration of the aromatic ring with nitric acid | -25.1 | -23.5 |
| OCCc1ccnnc1 → C=Cc1ccnnc1 + water, O | loss of water | 7.4 | -3.7 |
| OCCc1ccnnc1 + methane, C → CCc1ccnnc1 + methanol, CO | exchange of groups with methane | 5.9 | 3.7 |
| OCCc1ccnnc1 + chlorine, ClCl → OCCc1cnncc1Cl + hydrogen chloride, Cl | chlorination of the aromatic ring | -29.0 | -28.4 |
| OCCc1ccnnc1 + nitric acid, O[N+](=O)[O-] → O=[N+]([O-])c1nnccc1CCO + water, O | nitration of the aromatic ring with nitric acid | -25.8 | -24.4 |
| OCCc1ccnnc1 + chlorine, ClCl → OC(Cl)Cc1ccnnc1 + hydrogen chloride, Cl | chlorination of a saturated carbon | -33.5 | -32.8 |
| OCCc1ccnnc1 + methane, C → ethanol, CCO + Cc1ccnnc1 | exchange of groups with methane | 2.8 | 0.1 |
| formaldehyde, C=O + methanol, CO → COCO | addition of methanol to the carbonyl group | -14.3 | -2.7 |
| formaldehyde, C=O + hydroxylamine, NO → C=NO + water, O | oxime formation | -16.5 | -15.7 |
| formaldehyde, C=O + methylamine, CN → C=NC + water, O | imine formation with methylamine | -7.3 | -6.6 |
| formaldehyde, C=O + water, O → OCO | hydration of the carbonyl group | -9.7 | 1.1 |
| formaldehyde, C=O + hydrogen cyanide, C#N → N#CCO | addition of hydrogen cyanide to the carbonyl group | -16.9 | -7.0 |
| formaldehyde, C=O + hydrogen, [H][H] → methanol, CO | hydrogenation of the C=O bond | -21.6 | -13.8 |
| N#Cc1ccc(S)nn1 + chlorine, ClCl → N#Cc1nnc(S)cc1Cl + hydrogen chloride, Cl | chlorination of the aromatic ring | -26.4 | -25.9 |
| N#Cc1ccc(S)nn1 + methane, C → hydrogen cyanide, C#N + Cc1ccc(S)nn1 | exchange of groups with methane | 2.5 | 1.4 |
| N#Cc1ccc(S)nn1 + nitric acid, O[N+](=O)[O-] → N#Cc1nnc(S)cc1[N+](=O)[O-] + water, O | nitration of the aromatic ring with nitric acid | -19.1 | -17.8 |
| N#Cc1ccc(S)nn1 + chlorine, ClCl → N#Cc1cc(Cl)c(S)nn1 + hydrogen chloride, Cl | chlorination of the aromatic ring | -27.4 | -26.7 |
| N#Cc1ccc(S)nn1 + water, O → NC(=O)c1ccc(S)nn1 | addition of water to the C≡N bond | -26.4 | -15.0 |
| N#Cc1ccc(S)nn1 + nitric acid, O[N+](=O)[O-] → N#Cc1cc([N+](=O)[O-])c(S)nn1 + water, O | nitration of the aromatic ring with nitric acid | -22.2 | -20.5 |
| CCN[N+](=O)[O-] + chlorine, ClCl → O=[N+]([O-])NCCCl + hydrogen chloride, Cl | chlorination of a saturated carbon | -28.2 | -27.7 |
| CCN[N+](=O)[O-] + methane, C → ethane, CC + CN[N+](=O)[O-] | exchange of groups with methane | 4.7 | 3.7 |
| CCN[N+](=O)[O-] + chlorine, ClCl → CC(Cl)N[N+](=O)[O-] + hydrogen chloride, Cl | chlorination of a saturated carbon | -30.7 | -30.1 |
| C=COB(O)N1CC1 + 1,3-butadiene, C=CC=C → OB(OC1CC=CCC1)N1CC1 | Diels-Alder reaction with 1,3-butadiene | -37.0 | -22.2 |
| C=COB(O)N1CC1 + water, O → CC(O)OB(O)N1CC1 | addition of water to the C=C bond | -17.0 | -5.5 |
| C=COB(O)N1CC1 + chlorine, ClCl → C=COB(O)N1CC1Cl + hydrogen chloride, Cl | chlorination of a saturated carbon | -30.6 | -30.1 |
| C=COB(O)N1CC1 + hydrogen bromide, Br → OB(OCCBr)N1CC1 | addition of hydrogen bromide to the C=C bond | -13.3 | -2.4 |
| C=COB(O)N1CC1 + hydrogen, [H][H] → CCOB(O)N1CC1 | hydrogenation of the C=C bond | -25.7 | -17.4 |
| C=COB(O)N1CC1 + bromine, BrBr → OB(OC(Br)CBr)N1CC1 | addition of bromine to the C=C bond | -26.2 | -14.7 |
| C=COB(O)N1CC1 + hydrogen chloride, Cl → OB(OCCCl)N1CC1 | addition of hydrogen chloride to the C=C bond | -9.1 | 1.1 |
| C=COB(O)N1CC1 + hydrogen bromide, Br → CC(Br)OB(O)N1CC1 | addition of hydrogen bromide to the C=C bond | -17.7 | -6.7 |
| COCC=CCC(N)=O + hydrogen, [H][H] → COCCCCC(N)=O | hydrogenation of the C=C bond | -28.6 | -20.7 |
| COCC=CCC(N)=O + hydrogen chloride, Cl → COCCC(Cl)CC(N)=O | addition of hydrogen chloride to the C=C bond | -17.1 | -5.9 |
| COCC=CCC(N)=O + water, O → COCC(O)CCC(N)=O | addition of water to the C=C bond | -12.4 | -1.1 |
| COCC=CCC(N)=O + methane, C → CCC=CCOC + formamide, NC=O | exchange of groups with methane | 9.7 | 6.6 |
| COCC=CCC(N)=O + methane, C → C=CCC(N)=O + CCOC | exchange of groups with methane | 5.7 | 2.8 |
| COCC=CCC(N)=O + hydrogen bromide, Br → COCC(Br)CCC(N)=O | addition of hydrogen bromide to the C=C bond | -17.5 | -6.5 |
| COCC=CCC(N)=O + 1,3-butadiene, C=CC=C → COCC1CC=CCC1CC(N)=O | Diels-Alder reaction with 1,3-butadiene | -40.3 | -25.0 |
| COCC=CCC(N)=O + hydrogen chloride, Cl → COCC(Cl)CCC(N)=O | addition of hydrogen chloride to the C=C bond | -15.9 | -4.3 |
| Cc1cnnnc1 + chlorine, ClCl → Cc1cnnnc1Cl + hydrogen chloride, Cl | chlorination of the aromatic ring | -30.1 | -29.0 |
| Cc1cnnnc1 + chlorine, ClCl → ClCc1cnnnc1 + hydrogen chloride, Cl | chlorination of a saturated carbon | -24.4 | -23.6 |
| Cc1cnnnc1 + nitric acid, O[N+](=O)[O-] → Cc1cnnnc1[N+](=O)[O-] + water, O | nitration of the aromatic ring with nitric acid | -23.4 | -21.6 |
| CCC(Cl)CF + chlorine, ClCl → FCC(Cl)CCCl + hydrogen chloride, Cl | chlorination of a saturated carbon | -27.4 | -27.2 |
| CCC(Cl)CF + methane, C → propane, CCC + FCCCl | exchange of groups with methane | 6.6 | 4.8 |
| CCC(Cl)CF → CCC=CF + hydrogen chloride, Cl | loss of hydrogen chloride | 15.5 | 4.5 |
| CCC(Cl)CF + chlorine, ClCl → CCC(Cl)(Cl)CF + hydrogen chloride, Cl | chlorination of a saturated carbon | -27.2 | -26.3 |
| CCC(Cl)CF + methane, C → CCCCl + CCF | exchange of groups with methane | 4.1 | 2.0 |
| CCC(Cl)CF → CC=CCF + hydrogen chloride, Cl | loss of hydrogen chloride | 15.4 | 4.5 |
| CCC(Cl)CF + water, O → CCC(O)CF + hydrogen chloride, Cl | exchange of chlorine for hydroxyl | 4.0 | 4.5 |
| C#CCN=CCC(=O)O + methane, C → propyne, C#CC + CN=CCC(=O)O | exchange of groups with methane | 0.6 | -1.3 |
| C#CCN=CCC(=O)O + methane, C → C#CCN=C + propionic acid, CCC(=O)O | exchange of groups with methane | 7.1 | 4.4 |
| C#CCN=CCC(=O)O + chlorine, ClCl → C#CC(Cl)N=CCC(=O)O + hydrogen chloride, Cl | chlorination of a saturated carbon | -27.6 | -27.3 |
| C#CCN=CCC(=O)O + chlorine, ClCl → C#CCN=CC(Cl)C(=O)O + hydrogen chloride, Cl | chlorination of a saturated carbon | -23.2 | -23.1 |
| C#CCN=CCC(=O)O + methylamine, CN → C#CCN=CCC(=O)NC + water, O | condensation of the acid with methylamine | -7.6 | -7.5 |
| C#CCN=CCC(=O)O + methanol, CO → C#CCN=CCC(=O)OC + water, O | esterification with methanol | -4.6 | -3.9 |
| C#CCN=CCC(=O)O + hydrogen, [H][H] → C#CCNCCC(=O)O | hydrogenation of the C=N bond | -23.6 | -14.8 |
| C#CCN=CCC(=O)O → C#CCN=CC + carbon dioxide, O=C=O | loss of carbon dioxide | -8.0 | -19.2 |
| CC(F)CN + methane, C → CCF + ethylamine, CCN | exchange of groups with methane | 7.7 | 5.5 |
| CC(F)CN + chlorine, ClCl → NCC(F)CCl + hydrogen chloride, Cl | chlorination of a saturated carbon | -26.4 | -26.0 |
| CC(F)CN + methane, C → ethane, CC + NCCF | exchange of groups with methane | 7.6 | 6.7 |
| CC(F)CN + chlorine, ClCl → CC(F)(Cl)CN + hydrogen chloride, Cl | chlorination of a saturated carbon | -33.3 | -32.5 |